**Electron affinities of radicals (computed, isolated molecules, 298.15 K, ±2 kJ/mol)**

| radical | anion | electron affinity (kJ/mol) |
| --- | --- | --- |
| CC(C)c1ccc2cccc(C[O])c2c1 | CC(C)c1ccc2cccc(C[O-])c2c1 | 215.4 |
| CC(C)c1ccc2cccc([NH])c2c1 | CC(C)c1ccc2cccc([NH-])c2c1 | 170.3 |